## Geometry, computed (isolated molecules, Å, at the energy minimum)

### C[P@](CC(=O)O)[C@H]1SCC[C@@H]2CC[C@H]21, C10H17O2PS

Rotational constants (GHz): 0.841, 0.445, 0.345

31
C10H17O2PS
C 0.8482 -2.5684 -0.2571
C -2.3203 -1.0839 -0.8227
C -1.7728 2.4025 0.1805
H -1.8300 -3.1424 -1.3957
H -2.6233 1.8091 -0.1530
C -1.8925 -2.5415 -0.4879
H 0.5490 3.3212 1.5574
C 1.8650 -1.4672 0.0554
C -0.5205 -1.9547 -0.1002
H -0.5821 -1.1548 -2.0792
H -2.6826 -0.5850 0.0768
H -0.6133 -1.5611 0.9176
H -2.4549 -3.0800 0.2712
P -0.4543 1.2756 0.8009
O 3.2407 2.7040 1.0748
S 1.7283 0.0111 -0.9997
H 1.0095 -3.4013 0.4315
H -2.1124 3.0480 0.9899
H 0.9902 -2.9363 -1.2757
H 2.8875 -1.8033 -0.1151
C 2.1695 1.9907 1.4761
H 1.1050 2.9909 -0.0801
H -3.0145 -0.9168 -1.6435
H -1.4309 3.0218 -0.6506
C -0.8189 -0.8062 -1.0690
C -0.0319 0.4689 -0.8256
O 2.2569 1.0755 2.2534
H 1.7846 -1.1544 1.0975
C 0.8968 2.5306 0.8863
H 4.0046 2.3057 1.5108
H -0.1806 1.2018 -1.6251

### C[P@](CC(=O)O)c1c(CCO)cncc1[N+](=O)[O-], C10H13N2O5P

Rotational constants (GHz): 0.509, 0.350, 0.238

31
C10H13N2O5P
N 2.0930 2.0432 -0.4418
H 2.4045 0.2489 -2.0989
O -1.0288 -1.3937 -3.8102
H -2.6530 -0.7307 -0.2973
C -0.5466 0.0402 -1.9957
C 0.0140 -0.0808 1.8144
C -1.4598 -0.9698 -2.6114
H 2.2638 3.0033 1.9492
O 3.2767 2.3309 -0.3539
H -0.9204 -1.6495 2.9124
C -2.3940 -0.7306 1.6548
C 0.6656 0.2932 0.6250
C 2.2046 -0.7127 -1.6346
C -0.9642 -1.2176 1.9106
N 1.0231 1.7545 3.0411
H 0.0367 0.5645 -2.7468
H 2.9898 -0.9489 -0.9167
H 2.2231 -1.4809 -2.4075
C 1.6283 2.1287 1.9170
H -0.7172 -2.0012 1.1962
O 1.3868 2.2496 -1.4204
H -3.0839 -1.5734 1.7394
H -1.1397 0.7411 -1.4156
O -2.4597 -1.4165 -2.0965
H -0.2576 0.3968 3.8856
H -2.6671 0.0024 2.4145
O -2.5254 -0.0830 0.4090
C 0.2336 0.6865 2.9637
C 1.4528 1.4420 0.7273
H -1.6541 -2.0687 -4.1050
P 0.5751 -0.8679 -0.8079

### C[P@](CC(=O)O)c1cc(C(F)F)cc(CCc2nnc[nH]2)n1, C13H15F2N4O2P

Rotational constants (GHz): 0.341, 0.227, 0.184

37
C13H15F2N4O2P
H 0.2071 0.0810 -3.3933
C -1.2186 -2.0593 -2.4009
H 2.8649 0.7387 1.6431
H -3.9800 -0.4298 0.1238
N -0.3954 0.8335 0.8163
F 3.5803 -1.3699 2.7357
F 1.9472 -2.7083 3.3131
N -1.7753 -1.9728 -1.1674
C -2.2939 -0.5303 1.4510
P 1.5106 2.5160 -0.2215
N -2.0071 -0.0536 -2.1835
H -0.6537 3.5377 -0.3938
C 0.0336 -0.9788 2.3161
H 3.2502 1.0434 -1.0374
C 2.3760 1.4840 -1.5123
C 2.3247 -1.4052 3.2436
C -0.0269 2.9825 -1.0900
C 1.5076 0.3919 -2.0589
H 2.3701 -1.0228 4.2633
C 1.3789 -0.6335 2.3688
H -2.4363 -1.5972 1.6411
H -0.5870 2.1301 -1.4687
H -1.7573 -2.6741 -0.4500
H 0.2411 3.6432 -1.9142
H -0.7142 -2.9329 -2.7715
H -2.9003 0.9553 0.0046
H -2.8212 -0.0120 2.2548
O 1.3428 -0.6721 -1.5055
O 0.9016 0.7460 -3.1942
H -0.3388 -1.8332 2.8640
C 0.9038 1.1437 0.8407
C -2.2462 -0.6935 -1.0705
H 2.6952 2.1638 -2.3004
N -1.3524 -0.9290 -3.0358
C -2.9321 -0.1246 0.1224
C 1.8227 0.4511 1.6323
C -0.8217 -0.2089 1.5351

### C[P@](CC(=O)O)c1cnoc1C(=O)N[C@H]1CNCC[C@H](CN)C1, C14H23N4O4P

Rotational constants (GHz): 0.396, 0.117, 0.110

46
C14H23N4O4P
H 2.0508 -1.4486 -2.0400
H -1.8727 3.7172 -0.2634
C 1.0734 4.9341 2.9953
H -1.1520 0.1806 -4.4021
N -3.0417 0.1823 2.7997
C -1.6664 1.8986 2.1784
C -0.2993 -1.4720 -3.5553
H 2.2826 -3.4180 -0.2461
H 1.4052 -3.5993 -2.4531
C 0.5373 3.5702 2.6971
H 2.2378 -0.9484 0.2904
H 0.0937 -4.3008 1.0002
C 1.1206 -1.2260 -1.5060
H -0.2117 3.0814 -0.1168
C 1.4914 -2.9626 0.3595
C -0.0359 -4.3382 -1.0260
C 0.1017 0.3430 1.0224
H -1.1012 -4.5704 -1.0595
H 0.5886 -1.6288 -4.1842
O -1.9350 -0.3162 2.1239
N 0.2352 -0.9663 0.7650
H 1.1637 3.0593 1.9665
N -0.7453 -0.0811 -3.5149
H 1.5038 6.5508 2.1671
H 0.9431 -0.1542 -1.6022
C -0.0148 -2.0156 -2.1581
N 0.2101 -3.6484 0.2398
H 1.8085 -3.0118 1.4011
H -0.9281 -1.8844 -1.5711
H -0.5322 4.8243 0.0638
H -3.6070 2.0968 3.3035
O 1.3874 5.3518 4.0783
H 0.0321 0.5459 -3.3610
H 0.5074 -5.2899 -1.0846
C 0.3359 -3.5043 -2.2484
P -1.2049 3.6564 2.0510
C -0.9177 3.8234 0.2494
H 0.5270 3.0091 3.6281
C -1.1363 0.7077 1.7647
O 1.1647 5.6944 1.8776
H -0.5148 -1.6121 0.9655
C -2.8678 1.4759 2.8236
C 1.3411 -1.4882 -0.0169
H -0.1708 -3.9537 -3.1058
O 0.9183 1.1969 0.6977
H -1.1062 -2.0608 -3.9938

### C[P@](CC(=O)O)c1cnoc1C(=O)N[C@H]1CNCC[C@@H](CN)C1, C14H23N4O4P

Rotational constants (GHz): 0.591, 0.088, 0.083

46
C14H23N4O4P
H 1.2548 0.9030 -3.6752
C -1.6279 1.3492 -2.6675
H 0.4616 2.2934 -4.4551
H -0.3650 -3.7059 3.3067
H 0.9510 -4.0590 2.1939
H 0.9151 1.8728 3.7052
C -2.7197 2.2625 -2.5252
H 2.6396 0.1913 2.6455
H 0.9109 0.8671 -5.4156
H 2.1017 -0.0117 4.7830
H 2.1310 -2.0137 3.0225
H -1.9620 0.3864 -6.2931
O -2.3887 3.4271 -5.3150
H 0.7886 -1.9795 5.1925
H 1.9789 1.5916 1.8077
N 0.0830 0.5268 0.5081
C 0.4164 -1.5168 1.7985
H -0.8840 3.5002 -6.9993
C -2.1292 1.0348 -5.4352
C -0.0571 0.4614 -0.8269
H -0.5958 1.0419 1.0477
C 0.7111 -3.5908 3.1552
C 0.5507 1.2078 -4.4457
N 1.3947 -4.2169 4.2848
H 1.0539 -5.1571 4.4291
C 1.7094 0.6525 2.2915
C 1.0378 -2.1005 3.0692
C -1.8902 2.4554 -5.8266
H -0.5716 -1.3619 4.2600
N -2.8809 2.6731 -1.2953
C -1.1651 1.2663 -1.3879
H -3.1603 0.9196 -5.1061
O 0.6515 -0.1964 -1.5797
H 2.3844 -4.2951 4.0900
H 1.8381 -0.5186 0.5111
H 0.5165 0.4554 5.4012
N 0.7979 0.9185 3.3985
P -1.0358 0.3645 -4.0755
H 0.4126 -2.2610 0.9990
O -1.8843 2.0425 -0.5571
O -1.0002 2.5552 -6.8368
H -0.6299 -1.2891 2.0132
C 0.5207 -1.3837 4.3192
C 1.0296 0.0306 4.5381
H -3.3679 2.6520 -3.2915
C 1.0741 -0.2454 1.2387

### C[P@](CC(=O)O)c1cnoc1C(=O)N[C@@H]1CNCC[C@H](CN)C1, C14H23N4O4P

Rotational constants (GHz): 0.464, 0.116, 0.106

46
C14H23N4O4P
C 0.2876 1.6433 3.3591
H -1.4007 -0.8282 -4.8773
H -1.6641 4.8476 1.9351
C 1.2321 3.9729 4.5084
C -0.6752 1.5253 4.4050
O -1.2263 0.0559 2.9422
H -0.7462 2.0894 5.3201
C -1.1783 -1.0725 -3.8365
N 1.1425 -4.8245 -1.3856
N -1.5671 0.5962 4.1765
H 1.9373 4.8022 4.4661
C 0.1153 -2.8912 -2.5123
O -0.7207 4.8595 2.1427
C 1.2896 3.6992 1.6702
C 0.4209 0.3085 1.1636
P 1.7152 2.7517 3.2217
H -2.1299 -1.0237 -3.3045
C -0.4854 -2.3179 -1.2275
C -0.4886 0.1874 -1.8488
H -0.1986 -2.9707 -0.4020
H 0.0267 -2.6739 -4.6399
C -0.1740 3.8488 1.4261
H 1.1181 -0.9311 -0.9565
C 0.2164 -4.4119 -2.4365
C -0.6360 -2.5052 -3.7871
H 0.2227 4.3606 4.3864
N -0.3454 -0.0208 -3.2761
C 0.0270 -0.9181 -0.9154
H -1.5535 0.3318 -1.6453
H 1.3347 3.5063 5.4880
H -1.5800 -2.3195 -1.2881
H 1.1133 -5.8264 -1.2568
H 0.4838 -4.7962 -3.4282
H -0.7697 -4.8160 -2.1943
N -0.3179 -0.5623 0.4538
O -0.8401 3.1449 0.7096
H 1.7646 4.6739 1.7774
H 0.6227 -0.1083 -3.5516
H 1.1402 -2.5088 -2.5883
O 1.4856 0.7869 0.7969
H -1.4823 -3.1871 -3.9238
H 1.7236 3.1495 0.8413
H 2.0920 -4.5929 -1.6473
C -0.1281 0.6842 2.4858
H -1.2131 -0.8356 0.8244
H 0.0097 1.1166 -1.5707